## Geometry, computed (gas phase, Å, at the energy minimum)

### CCC/N=C(/CC(C)C)OC, C9H19NO

30
CCC/N=C(/CC(C)C)OC C9H19NO
C -2.67 0.45 -2.48
C -2.55 -0.95 -1.89
C -2.12 -0.92 -0.43
N -0.78 -0.36 -0.32
C -0.32 -0.13 0.83
C 1.04 0.47 1.04
C 1.90 0.54 -0.21
C 2.37 -0.85 -0.64
C 3.10 1.45 0.03
O -1.09 -0.39 1.93
C -0.58 -0.11 3.23
H -2.95 0.42 -3.53
H -1.72 0.98 -2.39
H -3.43 1.03 -1.94
H -1.82 -1.53 -2.45
H -3.51 -1.47 -1.96
H -2.13 -1.93 -0.01
H -2.83 -0.32 0.16
H 1.58 -0.10 1.81
H 0.91 1.47 1.45
H 1.29 0.95 -1.01
H 1.53 -1.51 -0.83
H 2.99 -1.29 0.14
H 2.97 -0.79 -1.55
H 3.71 1.07 0.85
H 3.72 1.51 -0.86
H 2.78 2.46 0.29
H -1.39 -0.32 3.92
H -0.28 0.93 3.33
H 0.27 -0.76 3.48

Rotational constants (GHz): 1.159, 0.679, 0.487

### C=Cc1ncoc1C#C[P@@](C)CC(N)=O, C10H11N2O2P

26
C=Cc1ncoc1C#C[P@@](C)CC(N)=O C10H11N2O2P
C -3.98 0.25 -3.03
C -2.93 0.27 -2.21
C -2.33 -0.93 -1.66
N -2.79 -2.22 -1.95
C -2.01 -2.99 -1.27
O -1.06 -2.37 -0.54
C -1.28 -1.03 -0.80
C -0.45 -0.08 -0.18
C 0.25 0.77 0.34
P 1.21 2.09 1.02
C 1.04 1.74 2.81
C 2.92 1.46 0.67
C 3.30 0.22 1.45
N 2.83 -0.96 0.94
O 3.98 0.27 2.45
H -4.40 1.16 -3.43
H -4.43 -0.69 -3.32
H -2.47 1.20 -1.92
H -2.02 -4.06 -1.22
H 1.27 0.71 3.06
H 0.01 1.97 3.10
H 1.71 2.40 3.35
H 3.61 2.25 0.96
H 2.99 1.31 -0.40
H 2.07 -0.95 0.28
H 2.94 -1.77 1.52

Rotational constants (GHz): 1.054, 0.244, 0.212

### CCO[C@@H]1N[C@@H](C(C)C)[C@@H](C=O)C[C@H]1B(O)O, C11H22BNO4

39
CCO[C@@H]1N[C@@H](C(C)C)[C@@H](C=O)C[C@H]1B(O)O C11H22BNO4
C -4.14 0.10 -0.46
C -2.85 -0.69 -0.46
O -1.86 0.11 -1.10
C -0.63 -0.56 -1.27
N -0.08 -0.95 0.01
C 0.31 0.19 0.85
C 0.78 -0.32 2.22
C 1.35 0.80 3.07
C -0.39 -0.98 2.94
C 1.29 1.12 0.12
C 2.66 0.53 -0.11
O 2.93 -0.65 -0.02
C 0.69 1.57 -1.23
C 0.27 0.37 -2.08
B 1.48 -0.35 -2.81
O 1.48 -1.66 -3.21
O 2.57 0.39 -3.12
H -4.44 0.33 -1.48
H -4.93 -0.47 0.02
H -4.01 1.04 0.08
H -2.54 -0.93 0.56
H -2.96 -1.63 -1.00
H -0.82 -1.50 -1.82
H 0.74 -1.54 -0.13
H -0.60 0.78 1.01
H 1.56 -1.06 2.05
H 1.57 0.43 4.07
H 2.28 1.21 2.66
H 0.64 1.62 3.17
H -1.17 -0.25 3.16
H -0.06 -1.40 3.89
H -0.83 -1.77 2.34
H 1.45 2.03 0.72
H 3.44 1.25 -0.40
H -0.18 2.18 -1.01
H 1.41 2.18 -1.77
H -0.35 0.75 -2.91
H 0.69 -2.14 -2.97
H 3.24 -0.13 -3.58

Rotational constants (GHz): 0.513, 0.436, 0.284

### NS(=O)(=O)CCOB(O)c1nnc2nnoc2n1, C5H7BN6O5S

25
NS(=O)(=O)CCOB(O)c1nnc2nnoc2n1 C5H7BN6O5S
N -0.93 0.78 -2.61
S -0.61 -0.78 -3.02
O 0.47 -0.85 -3.96
O -1.88 -1.37 -3.31
C -0.02 -1.48 -1.50
C 1.38 -1.03 -1.13
O 1.49 0.39 -1.11
B 1.04 1.25 -0.18
O 1.14 2.56 -0.45
C 0.39 0.85 1.24
N 0.11 1.94 1.99
N -0.43 1.82 3.20
C -0.65 0.58 3.56
N -1.20 0.12 4.76
N -1.27 -1.09 4.78
O -0.69 -1.65 3.40
C -0.36 -0.55 2.78
N 0.18 -0.43 1.58
H -0.16 1.40 -2.82
H -1.80 1.07 -3.04
H -0.03 -2.55 -1.67
H -0.75 -1.24 -0.73
H 2.08 -1.36 -1.90
H 1.65 -1.45 -0.17
H 0.82 3.09 0.29

Rotational constants (GHz): 0.772, 0.210, 0.186

### O=N[C@@H](C[SiH3])c1ccc(C(F)(F)F)cc1, C9H10F3NOSi

25
O=N[C@@H](C[SiH3])c1ccc(C(F)(F)F)cc1 C9H10F3NOSi
O -0.42 -2.54 -3.13
N -0.10 -1.46 -2.71
C 0.43 -1.51 -1.30
C 1.94 -1.27 -1.41
Si 2.81 -1.22 0.25
C -0.28 -0.45 -0.50
C -0.30 0.88 -0.92
C -0.93 1.85 -0.16
C -1.54 1.50 1.03
C -2.18 2.56 1.89
F -1.30 3.06 2.78
F -2.62 3.59 1.16
F -3.21 2.08 2.58
C -1.54 0.18 1.47
C -0.91 -0.79 0.70
H 0.22 -2.50 -0.90
H 2.12 -0.33 -1.94
H 2.38 -2.06 -2.02
H 2.44 -0.01 1.00
H 4.27 -1.24 0.03
H 2.43 -2.41 1.04
H 0.18 1.15 -1.86
H -0.94 2.88 -0.50
H -2.03 -0.09 2.39
H -0.91 -1.82 1.03

Rotational constants (GHz): 0.966, 0.256, 0.230